Vibrations of C[S@](=O)[C@H]1C(=O)NC(=O)[C@H]1B(O)O, C5H8BNO5S, computed (gas phase, harmonic)

Frequencies (harmonic, cm-1): 32, 61, 114, 130, 150, 162, 178, 214, 235, 275, 310, 368, 383, 426, 486, 519, 562, 589, 634, 642, 649, 708, 719, 748, 768, 816, 838, 901, 960, 964, 993, 1038, 1054, 1075, 1145, 1171, 1189, 1203, 1236, 1290, 1347, 1355, 1373, 1384, 1449, 1463, 1473, 1792, 1838, 3054, 3060, 3108, 3156, 3179, 3604, 3625, 3847
Zero-point energy: 395.0 kJ/mol
Entropy at 298.15 K (vibrations below 60 cm^-1 counted as 60): 466.3 J/(mol K)
Rotational constants (GHz): 0.999, 0.676, 0.491